# Isomers (computed, isolated molecules, 298.15 K)

## C11H20O (±0.9 kJ/mol)

isomer                           relative enthalpy (kJ/mol)
CO[C@@H]1CCC[C@@H]2CCC[C@@H]2C1  0
CO[C@@H]1CCC[C@@H]2CCC[C@H]2C1   2
CO[C@@H]1CCC[C@H]2CCC[C@@H]2C1   3
CO[C@@H]1CCC[C@H]2CCC[C@H]2C1    7

## C16H25NO4S (±4 kJ/mol)

isomer                                                relative enthalpy (kJ/mol)
CSc1cc(OCC[C@@H](O)O[C@H]2CCCC[C@H]2O)ccc1N           0
NS(=O)(=O)[C@@H]1CCCC[C@H]1C(=O)C#C[C@@H](O)C1CCCCC1  127

## C16H18N2O (±3 kJ/mol)

isomer                                 relative enthalpy (kJ/mol)
O=C(N[C@@H]1CCCCN1)c1ccc2ccccc2c1      0
O=C(C[C@@H]1CCCNC1)c1ccc2ncccc2c1      67
O[C@@H](c1cccnn1)[C@@H]1CCCc2ccccc2C1  152